Calculated conformers (gas phase, atoms numbered as in the SMILES, hydrogens last, from a machine-learned potential, ±0.1 kcal/mol):

N#CCc1ccc(N)[nH]1

| conformer | shape | energy above the lowest (kcal/mol) |
| --- | --- | --- |
| 1 | C2-C3-C4-C5 -142°; C6-C7-N8-H14 -93° | 0.00 |
| 2 | C2-C3-C4-C5 140°; C6-C7-N8-H14 -84° | 0.06 |

16
N#CCc1ccc(N)[nH]1 conformer 1, 0.00 kcal/mol
N 0.7518 -2.1113 2.9576
C 1.2410 -1.4735 2.1267
C 1.8028 -0.6145 1.0805
C 0.7679 -0.1939 0.0871
C 0.8585 -0.0319 -1.2709
C -0.3964 0.4665 -1.7276
C -1.2116 0.5783 -0.6292
N -2.5616 0.9425 -0.4569
N -0.4941 0.1851 0.4697
H 2.2615 0.2454 1.5728
H 2.5948 -1.1559 0.5668
H 1.7317 -0.2322 -1.8678
H -0.6673 0.7162 -2.7385
H -2.6682 1.9292 -0.2663
H -3.1030 0.7177 -1.2771
H -0.9078 0.0322 1.3730

16
N#CCc1ccc(N)[nH]1 conformer 2, 0.06 kcal/mol
N 2.0385 -2.0293 2.3349
C 1.1004 -2.0567 1.6597
C -0.1057 -2.0285 0.8271
C -0.1994 -0.7746 0.0179
C -0.6141 -0.5851 -1.2760
C -0.5546 0.8123 -1.5437
C -0.1071 1.4269 -0.3998
N 0.1470 2.7694 -0.0485
N 0.0933 0.4554 0.5448
H -0.9655 -2.1474 1.4896
H -0.0913 -2.8861 0.1572
H -0.9209 -1.3628 -1.9542
H -0.7917 1.3072 -2.4693
H 1.0641 3.0696 -0.3479
H -0.5357 3.3871 -0.4600
H 0.4427 0.6425 1.4683

N#Cc1ccc(-c2ccc([C@H]3CO3)[nH]2)cc1

| conformer | shape | energy above the lowest (kcal/mol) |
| --- | --- | --- |
| 1 | C5-C6-C7-C8 -164°; C9-C10-C11-C12 125° | 0.00 |
| 2 | C5-C6-C7-C8 -19°; C9-C10-C11-C12 125° | 0.13 |
| 3 | C5-C6-C7-C8 20°; C9-C10-C11-C12 -56° | 2.70 |

N#Cc1ccc(-c2ccc(O)[nH]2)cc1

| conformer | shape | energy above the lowest (kcal/mol) |
| --- | --- | --- |
| 1 | C5-C6-C7-C8 20°; C9-C10-O11-H19 -3° | 0.00 |
| 2 | C5-C6-C7-C8 0°; C9-C10-O11-H19 178° | 3.53 |

N#Cc1ccc(C2CC2)[nH]1

| conformer | shape | energy above the lowest (kcal/mol) |
| --- | --- | --- |
| 1 | C5-C6-C7-C8 -101° | 0.00 |
| 2 | C5-C6-C7-C8 -35° | 0.52 |
| 3 | C5-C6-C7-C8 -144° | 0.62 |

18
N#Cc1ccc(C2CC2)[nH]1 conformer 1, 0.00 kcal/mol
N 1.9490 2.1347 -3.7005
C 1.2387 1.6814 -2.9037
C 0.3882 1.1172 -1.9222
C -0.9413 1.3542 -1.6451
C -1.2909 0.5197 -0.5588
C -0.1713 -0.2026 -0.1984
C 0.0361 -1.2177 0.8485
C 0.7023 -0.8263 2.1475
C -0.7657 -1.1329 2.1136
N 0.8415 0.1700 -1.0356
H -1.5721 2.0460 -2.1742
H -2.2569 0.4405 -0.0921
H 0.2543 -2.2151 0.4898
H 1.3633 -1.5455 2.6054
H 0.9921 0.2075 2.2577
H -1.4462 -0.3009 2.2087
H -1.1050 -2.0574 2.5531
H 1.7840 -0.1728 -0.9937

18
N#Cc1ccc(C2CC2)[nH]1 conformer 2, 0.52 kcal/mol
N -0.4510 4.4992 1.6155
C -0.4665 3.3600 1.3967
C -0.4704 1.9750 1.1102
C -1.0626 0.9198 1.7703
C -0.7443 -0.2534 1.0507
C 0.0346 0.1120 -0.0315
C 0.6434 -0.6888 -1.1035
C 1.1517 -2.0749 -0.7936
C -0.0836 -1.9050 -1.6212
N 0.1919 1.4642 0.0165
H -1.6527 1.0009 2.6656
H -1.0485 -1.2564 1.2948
H 1.2088 -0.1212 -1.8296
H 2.0560 -2.3969 -1.2860
H 1.0358 -2.4108 0.2256
H -1.0349 -2.1249 -1.1610
H -0.0232 -2.1113 -2.6784
H 0.7156 2.0124 -0.6410

18
N#Cc1ccc(C2CC2)[nH]1 conformer 3, 0.62 kcal/mol
N 2.5646 3.2998 1.4987
C 1.8808 2.6577 0.8164
C 1.0452 1.8541 0.0053
C 0.5549 2.0602 -1.2654
C -0.2312 0.9316 -1.5927
C -0.2024 0.0657 -0.5180
C -0.8531 -1.2404 -0.3479
C -1.3975 -1.6609 0.9945
C -0.1828 -2.3398 0.4370
N 0.5763 0.6357 0.4463
H 0.7492 2.9259 -1.8731
H -0.7642 0.7607 -2.5115
H -1.4214 -1.5464 -1.2132
H -2.3268 -2.2083 1.0077
H -1.2668 -0.9738 1.8179
H 0.7768 -2.1169 0.8804
H -0.2854 -3.3492 0.0707
H 0.7838 0.2445 1.3470

N#Cc1ccc(CCO)[nH]1

| conformer | shape | energy above the lowest (kcal/mol) |
| --- | --- | --- |
| 1 | C5-C6-C7-C8 130°; C6-C7-C8-O9 66°; C7-C8-O9-H17 -178°; hydrogen bond N10-H···O9 2.17 Å | 0.00 |
| 2 | C5-C6-C7-C8 140°; C6-C7-C8-O9 64°; C7-C8-O9-H17 77°; hydrogen bond N10-H···O9 2.13 Å | 0.61 |
| 3 | C5-C6-C7-C8 -104°; C6-C7-C8-O9 -60°; C7-C8-O9-H17 88° | 1.77 |
| 4 | C5-C6-C7-C8 -96°; C6-C7-C8-O9 -179°; C7-C8-O9-H17 -177° | 3.24 |
| 5 | C5-C6-C7-C8 -65°; C6-C7-C8-O9 69°; C7-C8-O9-H17 -172° | 3.78 |

18
N#Cc1ccc(CCO)[nH]1 conformer 1, 0.00 kcal/mol
N -2.6174 2.9282 1.8979
C -1.7796 2.4496 1.2544
C -0.7599 1.8530 0.4734
C 0.3513 2.4136 -0.1223
C 1.0459 1.3633 -0.7647
C 0.3416 0.1958 -0.5458
C 0.6033 -1.2008 -1.0005
C 0.5403 -2.2214 0.1197
O -0.8094 -2.2658 0.5835
N -0.7543 0.5076 0.2011
H 0.6153 3.4556 -0.0891
H 1.9571 1.4452 -1.3313
H -0.1190 -1.4936 -1.7660
H 1.5918 -1.2340 -1.4567
H 1.2136 -1.9326 0.9302
H 0.8405 -3.2012 -0.2567
H -0.8647 -2.8810 1.3163
H -1.3962 -0.1816 0.5565

18
N#Cc1ccc(CCO)[nH]1 conformer 2, 0.61 kcal/mol
N -3.8165 0.5300 -2.0333
C -2.7072 0.6490 -1.7169
C -1.3524 0.7856 -1.3269
C -0.4132 1.7305 -1.6852
C 0.7778 1.4070 -0.9965
C 0.5346 0.2766 -0.2418
C 1.4335 -0.5012 0.6613
C 0.7436 -0.9718 1.9333
O -0.3117 -1.8933 1.6581
N -0.7599 -0.0940 -0.4549
H -0.5818 2.5491 -2.3618
H 1.7136 1.9365 -1.0426
H 2.2835 0.1281 0.9265
H 1.8376 -1.3735 0.1381
H 0.2753 -0.1311 2.4412
H 1.4698 -1.4196 2.6133
H 0.0772 -2.7477 1.4626
H -1.2038 -0.8601 0.0255

18
N#Cc1ccc(CCO)[nH]1 conformer 3, 1.77 kcal/mol
N -3.8368 1.6488 -1.3694
C -2.7089 1.4131 -1.2392
C -1.3365 1.1147 -1.0604
C -0.2659 1.2720 -1.9149
C 0.8817 0.8182 -1.2254
C 0.4863 0.3967 0.0283
C 1.2571 -0.2011 1.1530
C 1.0377 -1.7054 1.2871
O -0.3287 -2.0211 1.5172
N -0.8634 0.5806 0.1146
H -0.3200 1.6731 -2.9112
H 1.8926 0.8079 -1.5943
H 2.3183 -0.0077 0.9953
H 0.9736 0.2756 2.0931
H 1.5899 -2.0776 2.1480
H 1.4065 -2.2183 0.3970
H -0.7604 -2.1131 0.6665
H -1.4231 0.3435 0.9147

18
N#Cc1ccc(CCO)[nH]1 conformer 4, 3.24 kcal/mol
N 1.8838 1.2261 4.0315
C 1.6088 1.1469 2.9077
C 1.2625 1.0279 1.5401
C 1.4212 1.9099 0.4928
C 0.9084 1.2749 -0.6615
C 0.4519 0.0256 -0.2947
C -0.2230 -1.0376 -1.0898
C -1.7351 -0.9841 -0.9496
O -2.2613 -2.0547 -1.7154
N 0.6687 -0.1099 1.0463
H 1.8596 2.8889 0.5668
H 0.8760 1.6785 -1.6585
H 0.1211 -2.0271 -0.7834
H 0.0361 -0.9194 -2.1406
H -2.1016 -0.0196 -1.3101
H -2.0175 -1.0812 0.1033
H -3.2181 -2.0194 -1.6771
H 0.4585 -0.9258 1.5923

N#Cc1ccc(Cc2ccccc2)[nH]1

| conformer | shape | energy above the lowest (kcal/mol) |
| --- | --- | --- |
| 1 | C5-C6-C7-C8 -147°; C6-C7-C8-C9 -105° | 0.00 |
| 2 | C5-C6-C7-C8 -144°; C6-C7-C8-C9 -110° | 0.01 |
| 3 | C5-C6-C7-C8 140°; C6-C7-C8-C9 -56° | 0.08 |
| 4 | C5-C6-C7-C8 -7°; C6-C7-C8-C9 -85° | 1.00 |